Conformers, computed (isolated molecules, atoms numbered as in the SMILES, hydrogens last, ±0.1 kcal/mol):

C[Si](C)(C)N1C[C@@H](N)CC[C@@H]1/C=C/N=C/c1cnn[nH]1:

conformer: shape | energy above the lowest (kcal/mol)
1: C1-Si2-N5-C6 178°; C6-C7-N8-H33 170°; C10-C11-C12-C13 116°; C12-C13-N14-C15 180°; N14-C15-C16-C17 180°; Si2 on N5 equatorial; N8 on C7 axial; C12 on C11 axial | 0.00
2: C1-Si2-N5-C6 -21°; C6-C7-N8-H33 -57°; C10-C11-C12-C13 -5°; C12-C13-N14-C15 -180°; N14-C15-C16-C17 -179°; Si2 on N5 axial; N8 on C7 equatorial; C12 on C11 equatorial | 0.94
3: C1-Si2-N5-C6 -18°; C6-C7-N8-H33 174°; C10-C11-C12-C13 122°; C12-C13-N14-C15 -179°; N14-C15-C16-C17 179°; Si2 on N5 axial; N8 on C7 equatorial; C12 on C11 equatorial | 1.32
4: C1-Si2-N5-C6 147°; C6-C7-N8-H33 171°; C10-C11-C12-C13 -128°; C12-C13-N14-C15 178°; N14-C15-C16-C17 179° | 1.75
5: C1-Si2-N5-C6 61°; C6-C7-N8-H33 170°; C10-C11-C12-C13 113°; C12-C13-N14-C15 -49°; N14-C15-C16-C17 178°; Si2 on N5 equatorial; N8 on C7 axial; C12 on C11 axial | 2.26

C#CCCSCS(C)(=O)=O:

1: C2-C3-C4-S5 -52°; C3-C4-S5-C6 -46°; C4-S5-C6-S7 -69°; S5-C6-S7-C8 -59° | 0.00
2: C2-C3-C4-S5 59°; C3-C4-S5-C6 110°; C4-S5-C6-S7 -73°; S5-C6-S7-C8 -57° | 0.54
3: C2-C3-C4-S5 174°; C3-C4-S5-C6 110°; C4-S5-C6-S7 -73°; S5-C6-S7-C8 -58° | 0.90
4: C2-C3-C4-S5 61°; C3-C4-S5-C6 168°; C4-S5-C6-S7 -79°; S5-C6-S7-C8 -60° | 0.96
5: C2-C3-C4-S5 -63°; C3-C4-S5-C6 -166°; C4-S5-C6-S7 -75°; S5-C6-S7-C8 -58° | 1.10

C=CCC(=O)N(C)CCF:

1: C1-C2-C3-C4 -1°; C2-C3-C4-O5 -102°; C3-C4-N6-C7 -6°; C4-N6-C8-C9 77°; N6-C8-C9-F10 62° | 0.00
2: C1-C2-C3-C4 128°; C2-C3-C4-O5 94°; C3-C4-N6-C7 -9°; C4-N6-C8-C9 80°; N6-C8-C9-F10 63° | 0.02
3: C1-C2-C3-C4 129°; C2-C3-C4-O5 93°; C3-C4-N6-C7 3°; C4-N6-C8-C9 -83°; N6-C8-C9-F10 -65° | 0.10
4: C1-C2-C3-C4 -129°; C2-C3-C4-O5 -6°; C3-C4-N6-C7 9°; C4-N6-C8-C9 -80°; N6-C8-C9-F10 -64° | 0.42
5: C1-C2-C3-C4 -130°; C2-C3-C4-O5 -94°; C3-C4-N6-C7 -2°; C4-N6-C8-C9 85°; N6-C8-C9-F10 175° | 1.64

O=C1CCC([N+](=O)[O-])CC1:

1: C4-C5-N6-O7 62° | 0.00
2: C4-C5-N6-O7 62° | 0.70
3: C4-C5-N6-O7 52° | 2.37

CC(C)/C(=C/C[P@@](c1cn[nH]c1)C(NO)NO)N(C)C:

1: C1-C2-C4-C5 -13°; C4-C5-C6-P7 109°; C5-C6-P7-C8 74°; C6-P7-C8-C9 -121°; C6-P7-C13-N14 -37° | 0.00
2: C1-C2-C4-C5 21°; C4-C5-C6-P7 115°; C5-C6-P7-C8 -176°; C6-P7-C8-C9 35°; C6-P7-C13-N14 178°; hydrogen bond O15-H···O17 2.16 Å | 0.90
3: C1-C2-C4-C5 12°; C4-C5-C6-P7 113°; C5-C6-P7-C8 69°; C6-P7-C8-C9 -131°; C6-P7-C13-N14 -159°; hydrogen bond N16-H···O15 2.19 Å | 1.64
4: C1-C2-C4-C5 -125°; C4-C5-C6-P7 108°; C5-C6-P7-C8 66°; C6-P7-C8-C9 38°; C6-P7-C13-N14 86°; hydrogen bond N16-H···O15 2.24 Å | 3.26
5: C1-C2-C4-C5 109°; C4-C5-C6-P7 123°; C5-C6-P7-C8 67°; C6-P7-C8-C9 24°; C6-P7-C13-N14 166° | 3.85

CC(C)/C(=C\C[P@@](c1cn[nH]c1)C(NO)NO)N(C)C:

1: C1-C2-C4-C5 -61°; C4-C5-C6-P7 -126°; C5-C6-P7-C8 -43°; C6-P7-C8-C9 74°; C6-P7-C13-N14 -148° | 0.00
2: C1-C2-C4-C5 116°; C4-C5-C6-P7 81°; C5-C6-P7-C8 61°; C6-P7-C8-C9 -138°; C6-P7-C13-N14 158° | 2.62
3: C1-C2-C4-C5 -63°; C4-C5-C6-P7 -125°; C5-C6-P7-C8 79°; C6-P7-C8-C9 80°; C6-P7-C13-N14 73° | 2.81
4: C1-C2-C4-C5 -61°; C4-C5-C6-P7 107°; C5-C6-P7-C8 71°; C6-P7-C8-C9 51°; C6-P7-C13-N14 86°; hydrogen bond O15-H···O17 2.18 Å | 3.41
5: C1-C2-C4-C5 112°; C4-C5-C6-P7 84°; C5-C6-P7-C8 65°; C6-P7-C8-C9 53°; C6-P7-C13-N14 -163°; hydrogen bond O15-H···O17 2.27 Å | 3.53